Reaction thermochemistry (computed, isolated molecules, 298.15 K, ±1.7 to 4 kJ/mol)

reaction: ΔH (kJ/mol)
COC(OC)(C(Cl)Cc1ccccc1)S(C)=O + Cl ⇌ COC(CCc1ccccc1)(OC)S(C)=O + ClCl: 105.4
CCc1ccccc1 + COC(C)(OC)S(C)=O ⇌ COC(CCc1ccccc1)(OC)S(C)=O + C: -9.3
COC(CC(Cl)c1ccccc1)(OC)S(C)=O + Cl ⇌ COC(CCc1ccccc1)(OC)S(C)=O + ClCl: 115.0
CCC(OC)(OC)S(C)=O + Cc1ccccc1 ⇌ COC(CCc1ccccc1)(OC)S(C)=O + C: -13.8
C=O + CC(O)CC(=O)COc1ccccc1 ⇌ O=CC(O)CC(=O)COc1ccccc1 + C: -33.7
N#CC(O)(COc1ccccc1)CC(O)C=O ⇌ O=CC(O)CC(=O)COc1ccccc1 + C#N: 52.0
CN=CC(O)CC(=O)COc1ccccc1 + O ⇌ O=CC(O)CC(=O)COc1ccccc1 + CN: 27.7
CN=C(COc1ccccc1)CC(O)C=O + O ⇌ O=CC(O)CC(=O)COc1ccccc1 + CN: 9.1
COCO + Cl ⇌ COCCl + O: -5.6
COC(Cl)Cl + Cl ⇌ COCCl + ClCl: 119.5
ClCOCCl + Cl ⇌ COCCl + ClCl: 128.8
O=Cc1nc(C(=O)CCl)cs1 + Cl ⇌ CC(=O)c1csc(C=O)n1 + ClCl: 99.0
CC(=O)c1nc(C=O)sc1Cl + Cl ⇌ CC(=O)c1csc(C=O)n1 + ClCl: 91.8
CN=C(C)c1csc(C=O)n1 + O ⇌ CC(=O)c1csc(C=O)n1 + CN: 6.4
COC(C)(O)c1csc(C=O)n1 ⇌ CC(=O)c1csc(C=O)n1 + CO: 31.5
CC(C)(C)c1nc(Cl)no1 + Cl ⇌ CC(C)(C)c1ncno1 + ClCl: 108.1
CC + CC(C)c1ncno1 ⇌ CC(C)(C)c1ncno1 + C: -21.9
CC(C)(C)c1nc([N+](=O)[O-])no1 + O ⇌ CC(C)(C)c1ncno1 + O[N+](=O)[O-]: 77.1
CC(C)(CCl)c1ncno1 + Cl ⇌ CC(C)(C)c1ncno1 + ClCl: 114.7
NCc1cc2nc(C3CC3)ccc2cc1[N+](=O)[O-] + O ⇌ NCc1ccc2ccc(C3CC3)nc2c1 + O[N+](=O)[O-]: 119.2
NCc1cc(Cl)c2ccc(C3CC3)nc2c1 + Cl ⇌ NCc1ccc2ccc(C3CC3)nc2c1 + ClCl: 122.4
NCc1ccc2ccc(C3CC3Cl)nc2c1 + Cl ⇌ NCc1ccc2ccc(C3CC3)nc2c1 + ClCl: 119.4
CC(C)c1ccc2ccc(CN)cc2n1 ⇌ NCc1ccc2ccc(C3CC3)nc2c1 + [H][H]: 147.7
O=CC=CCOCCl + Cl ⇌ COCC=CC=O + ClCl: 132.4
COCC=CCO ⇌ COCC=CC=O + [H][H]: 56.0
COCC=CC(O)C#N ⇌ COCC=CC=O + C#N: 43.3
COCC(Cl)CC=O ⇌ COCC=CC=O + Cl: 51.9
COC1CN(S)C(=O)C1Cl + Cl ⇌ COC1CC(=O)N(S)C1 + ClCl: 110.3
COC1(Cl)CC(=O)N(S)C1 + Cl ⇌ COC1CC(=O)N(S)C1 + ClCl: 144.3